# Calculated bond dissociation enthalpies of OCSCS (gas phase, 298.15 K, ±0.017 eV)

bond	radicals formed	bond dissociation enthalpy (eV)
C-S	OC[S] + [CH2]S	2.910
C-S	[CH2]SCO + sulfanyl radical, [SH]	2.913
C-S	[CH2]O + [S]CS	3.114
S-H	OCSC[S] + hydrogen atom, [H]	3.701
C-O	hydroxyl radical, [OH] + [CH2]SCS	3.816
C-H	OCS[CH]S + hydrogen atom, [H]	3.872
C-H	O[CH]SCS + hydrogen atom, [H]	4.011
O-H	[O]CSCS + hydrogen atom, [H]	4.505